**Dissociation curves of CC(=O)CS and hydrogen chloride (Cl), O···Cl, calculated (gas phase, molecules kept rigid in the shapes that they have in contact, zero with the same shapes far apart, from a machine-learned potential, ±0.1 kcal/mol)**

distance (Å): energy (kcal/mol)
- 2.69: -2.9
- 2.89: -7.0
- 3.09: -7.9
- 3.29: -7.4
- 3.49: -6.4
- 3.79: -4.8
- 4.09: -3.4
- 4.59: -1.9
- 5.09: -1.0
- 6.09: -0.4
- 7.09: -0.1
- 9.09: 0.0